Conformers, calculated (gas phase, atoms numbered as in the SMILES, hydrogens last, from a machine-learned potential, ±0.004 eV)

**O=C(O)CNC(=O)O**

| conformer | shape | relative energy (eV) |
| --- | --- | --- |
| 1 | O1-C2-O3-H9 0°; O1-C2-C4-N5 0°; C2-C4-N5-C6 180°; C4-N5-C6-O7 0°; N5-C6-O8-H13 -180° | 0.000 |
| 2 | O1-C2-O3-H9 0°; O1-C2-C4-N5 -5°; C2-C4-N5-C6 -87°; C4-N5-C6-O7 -15°; N5-C6-O8-H13 179° | 0.022 |
| 3 | O1-C2-O3-H9 178°; O1-C2-C4-N5 123°; C2-C4-N5-C6 77°; C4-N5-C6-O7 -5°; N5-C6-O8-H13 177°; hydrogen bond O3-H···O7 1.80 Å | 0.065 |
| 4 | O1-C2-O3-H9 2°; O1-C2-C4-N5 -177°; C2-C4-N5-C6 78°; C4-N5-C6-O7 12°; N5-C6-O8-H13 -179° | 0.078 |
| 5 | O1-C2-O3-H9 0°; O1-C2-C4-N5 -179°; C2-C4-N5-C6 180°; C4-N5-C6-O7 0°; N5-C6-O8-H13 -180° | 0.113 |

**O=C(O)N(B(O)O)C(F)(F)F**

| conformer | shape | relative energy (eV) |
| --- | --- | --- |
| 1 | O1-C2-O3-H12 2°; O1-C2-N4-B5 17°; C2-N4-B5-O6 164°; N4-B5-O6-H13 -179°; N4-B5-O7-H14 1°; hydrogen bond O7-H···O1 1.79 Å | 0.000 |
| 2 | O1-C2-O3-H12 178°; O1-C2-N4-B5 -170°; C2-N4-B5-O6 169°; N4-B5-O6-H13 2°; N4-B5-O7-H14 178°; hydrogen bond O3-H···O7 1.67 Å | 0.187 |
| 3 | O1-C2-O3-H12 -167°; O1-C2-N4-B5 23°; C2-N4-B5-O6 166°; N4-B5-O6-H13 3°; N4-B5-O7-H14 -3°; hydrogen bond O7-H···O1 1.80 Å | 0.307 |
| 4 | O1-C2-O3-H12 -6°; O1-C2-N4-B5 128°; C2-N4-B5-O6 6°; N4-B5-O6-H13 180°; N4-B5-O7-H14 175° | 0.444 |

**O=C(O)N(Br)CF**

| conformer | shape | relative energy (eV) |
| --- | --- | --- |
| 1 | O1-C2-O3-H8 0°; O1-C2-N4-Br5 168°; C2-N4-C6-F7 83° | 0.000 |
| 2 | O1-C2-O3-H8 0°; O1-C2-N4-Br5 -12°; C2-N4-C6-F7 77° | 0.022 |
| 3 | O1-C2-O3-H8 -179°; O1-C2-N4-Br5 164°; C2-N4-C6-F7 80° | 0.145 |

**O=C(O)N(Br)c1ccc(C(F)(F)F)cc1**

| conformer | shape | relative energy (eV) |
| --- | --- | --- |
| 1 | O1-C2-O3-H16 0°; O1-C2-N4-Br5 -179°; C2-N4-C6-C7 46°; C8-C9-C10-F11 -46° | 0.000 |
| 2 | O1-C2-O3-H16 -1°; O1-C2-N4-Br5 3°; C2-N4-C6-C7 59°; C8-C9-C10-F11 -164° | 0.019 |
| 3 | O1-C2-O3-H16 -180°; O1-C2-N4-Br5 -177°; C2-N4-C6-C7 -130°; C8-C9-C10-F11 139° | 0.168 |
| 4 | O1-C2-O3-H16 -176°; O1-C2-N4-Br5 -8°; C2-N4-C6-C7 -130°; C8-C9-C10-F11 16° | 0.201 |

**O=C(O)N(Br)c1ccccc1**

| conformer | shape | relative energy (eV) |
| --- | --- | --- |
| 1 | O1-C2-O3-H12 0°; O1-C2-N4-Br5 178°; C2-N4-C6-C7 -132° | 0.000 |
| 2 | O1-C2-O3-H12 -1°; O1-C2-N4-Br5 1°; C2-N4-C6-C7 -114° | 0.005 |
| 3 | O1-C2-O3-H12 180°; O1-C2-N4-Br5 11°; C2-N4-C6-C7 120° | 0.143 |
| 4 | O1-C2-O3-H12 180°; O1-C2-N4-Br5 175°; C2-N4-C6-C7 120° | 0.159 |
| 5 | O1-C2-O3-H12 0°; O1-C2-N4-Br5 0°; C2-N4-C6-C7 1° | 0.194 |

**O=C(O)N(C(=O)O)C(F)(F)F**

| conformer | shape | relative energy (eV) |
| --- | --- | --- |
| 1 | O1-C2-O3-H12 -3°; O1-C2-N4-C5 -26°; C2-N4-C5-O6 -153°; N4-C5-O7-H13 -7°; C2-N4-C8-F9 -155°; hydrogen bond O7-H···O1 1.68 Å | 0.000 |
| 2 | O1-C2-O3-H12 -175°; O1-C2-N4-C5 163°; C2-N4-C5-O6 16°; N4-C5-O7-H13 -6°; C2-N4-C8-F9 71°; hydrogen bond O3-H···O6 1.60 Å | 0.148 |
| 3 | O1-C2-O3-H12 1°; O1-C2-N4-C5 169°; C2-N4-C5-O6 -117°; N4-C5-O7-H13 -176°; C2-N4-C8-F9 65° | 0.156 |
| 4 | O1-C2-O3-H12 -177°; O1-C2-N4-C5 141°; C2-N4-C5-O6 -141°; N4-C5-O7-H13 -176°; C2-N4-C8-F9 78° | 0.202 |
| 5 | O1-C2-O3-H12 -5°; O1-C2-N4-C5 -30°; C2-N4-C5-O6 32°; N4-C5-O7-H13 -177°; C2-N4-C8-F9 -155° | 0.234 |